## Geometry, calculated (isolated molecules, Å, at the energy minimum)

41
C14H23NO3
C -2.491 1.808 -1.629
H 1.975 -2.567 -0.521
H 0.553 1.650 2.327
C 1.188 1.838 1.456
H 1.711 0.687 -0.276
C 1.118 -2.718 0.133
H -2.013 2.277 -2.489
H 0.775 3.984 1.641
H -2.840 2.585 -0.953
H -3.357 1.250 -1.992
O -0.270 -4.563 0.459
C -1.271 -0.339 -1.835
H -0.770 3.724 -0.509
C -0.473 2.931 0.175
H 2.583 -0.783 1.297
H -0.898 -2.051 0.245
H -2.168 -0.965 -1.809
C -1.530 0.862 -0.915
H 2.403 -3.172 1.842
H 0.251 1.812 -1.498
C -0.237 1.592 -0.543
H 2.225 1.742 1.777
H 1.645 -0.783 2.784
H -1.266 2.807 0.916
H -3.028 0.137 0.105
O -2.139 0.434 0.312
H -0.386 -0.367 1.619
H 1.604 3.513 0.157
H -0.080 -2.081 -2.161
C 1.499 -2.618 1.596
C 1.638 -1.106 1.745
C 0.846 3.206 0.883
N 0.575 -4.054 -0.262
C 0.058 -1.628 -0.071
H -1.183 0.029 -2.860
H 0.861 -0.656 -1.806
C 0.455 -0.517 0.946
O 0.987 -4.541 -1.307
C -0.048 -1.193 -1.524
C 0.821 0.837 0.343
H 0.677 -2.998 2.202
SMILES: C[C@@]1(O)CC[C@@H]2[C@@H](CC[C@H]2[N+](=O)[O-])[C@@H]2CCC[C@@H]21

12
C4H3N5
N -0.873 1.096 -1.569
N -0.840 1.695 0.508
C -0.216 0.130 -0.841
N -1.240 2.022 -0.751
H 0.432 -1.471 -2.166
C 0.394 -1.082 -1.157
N 0.953 -1.796 -0.190
C -0.192 0.510 0.499
H -1.051 2.309 1.274
H 1.371 -1.928 1.824
N 0.358 -0.177 1.499
C 0.904 -1.310 1.070
SMILES: c1ncc2nn[nH]c2n1

29
C11H15NOS
H 1.571 -4.261 2.243
C -0.543 2.300 -2.537
C -1.166 0.722 -0.834
H 0.294 2.898 -2.895
H -0.458 2.035 1.148
H 2.732 -3.078 4.282
C 1.816 -1.193 3.575
H -1.929 1.472 -0.598
C -1.779 -0.388 -1.632
C -2.937 -0.260 -2.275
H 1.287 -0.118 -1.132
N -0.076 1.428 -1.478
C 0.992 0.552 -1.937
S 0.602 -2.141 1.536
H -3.339 -1.060 -2.878
C 1.006 -0.790 2.539
H 0.706 -0.045 -2.813
C 2.112 -2.579 3.553
H -1.207 -1.306 -1.693
C 0.559 0.567 2.299
H -0.966 1.751 -3.390
H 1.850 1.164 -2.209
C 1.520 -3.216 2.500
H 2.186 -0.504 4.320
H -1.306 2.975 -2.150
C -0.198 0.994 1.282
H -3.518 0.651 -2.207
O -0.692 0.123 0.363
H 0.881 1.308 3.017
SMILES: C=C[C@@H](O/C=C\c1cccs1)N(C)C

22
C8H11FO2
H 2.283 0.081 0.653
H 1.430 -2.028 -0.193
C 1.216 -1.159 -0.799
H -0.063 -2.080 -2.245
C -1.929 0.862 1.442
O -2.677 1.675 0.975
H 1.333 2.160 -1.163
C 2.391 -0.495 -1.467
C 1.742 0.159 -0.281
C -0.064 -1.234 -1.559
F -1.141 -1.421 -0.692
C 0.976 1.418 -0.462
H -3.325 -0.137 2.684
H -2.123 -1.188 1.892
H 3.366 -0.941 -1.351
C -2.286 -0.235 2.392
H -1.638 -0.199 3.264
C -0.135 1.705 0.213
H -0.248 -0.315 -2.114
H 2.210 -0.037 -2.430
O -0.598 0.810 1.150
H -0.721 2.601 0.090
SMILES: CC(=O)O/C=C\[C@@H]1C[C@@H]1CF

22
C8H11FO2
C -0.540 -1.630 0.524
C 1.680 1.234 1.564
C 0.560 0.591 0.773
C -0.849 -2.300 -3.038
C 0.118 3.153 0.769
C -0.959 -2.583 -1.572
H -0.128 -0.777 2.348
H 0.381 4.020 1.376
H -0.989 -2.533 0.901
H -1.085 -3.198 -3.597
O -1.407 -3.580 -1.077
H 1.983 0.750 2.480
H 0.151 -1.950 -3.278
H 0.636 0.682 -0.300
C 0.332 1.876 1.524
H -0.915 3.246 0.435
H -1.549 -1.509 -3.300
C -0.056 -0.645 1.276
H 2.471 1.697 0.993
F 0.922 3.184 -0.363
H -0.272 1.803 2.420
O -0.484 -1.529 -0.856
SMILES: CC(=O)O/C=C\[C@@H]1C[C@H]1CF